## Heats of reaction, computed (isolated molecules, 298.15 K, from a machine-learned potential, ±0.8 kcal/mol)

reaction	type	heat of reaction (kcal/mol)	ΔG (kcal/mol)
CC(=O)OC(Cl)CCc1ccccc1 ⇌ CC(=O)OC=CCc1ccccc1 + Cl (hydrogen chloride)	loss of hydrogen chloride	16.5	5.3
CC(=O)OC(Cl)CCc1ccccc1 + ClCl (chlorine) ⇌ CC(=O)OC(Cl)C(Cl)Cc1ccccc1 + Cl (hydrogen chloride)	chlorination of a saturated carbon	-28.3	-27.8
CC(=O)OC(Cl)CCc1ccccc1 + ClCl (chlorine) ⇌ O=C(CCl)OC(Cl)CCc1ccccc1 + Cl (hydrogen chloride)	chlorination of a saturated carbon	-23.6	-22.0
CC(=O)OC(Cl)CCc1ccccc1 + O[N+](=O)[O-] (nitric acid) ⇌ CC(=O)OC(Cl)CCc1cccc([N+](=O)[O-])c1 + O (water)	nitration of the aromatic ring with nitric acid	-31.0	-29.1
CC(=O)OC(Cl)Cc1ccc(F)cc1 + ClCl (chlorine) ⇌ CC(=O)OC(Cl)Cc1ccc(F)c(Cl)c1 + Cl (hydrogen chloride)	chlorination of the aromatic ring	-26.7	-25.9
CC(=O)OC(Cl)Cc1ccc(F)cc1 + ClCl (chlorine) ⇌ CC(=O)OC(Cl)Cc1ccc(F)cc1Cl + Cl (hydrogen chloride)	chlorination of the aromatic ring	-29.0	-28.1
CC(=O)OC(Cl)Cc1ccc(F)cc1 + O[N+](=O)[O-] (nitric acid) ⇌ CC(=O)OC(Cl)Cc1ccc(F)c([N+](=O)[O-])c1 + O (water)	nitration of the aromatic ring with nitric acid	-23.5	-21.6
CC(=O)OC(Cl)Cc1ccc(F)cc1 ⇌ CC(=O)OC=Cc1ccc(F)cc1 + Cl (hydrogen chloride)	loss of hydrogen chloride	13.9	3.1